# Electron affinities of radicals, calculated (isolated molecules, 298.15 K, from a machine-learned potential, ±0.019 eV)

radical: anion; electron affinity (eV)
- CSC1CC[N]C1: CSC1CC[N-]C1; 0.946